Conformers of CC(=O)ONC(=S)Nc1ccco1 (calculated, gas phase, atoms numbered as in the SMILES, hydrogens last, ±0.4 kJ/mol)

conformer	shape	energy above the lowest (kJ/mol)
1	C1-C2-O4-N5 -180°; C2-O4-N5-C6 -117°; O4-N5-C6-S7 158°; N5-C6-N8-C9 -176°; C6-N8-C9-C10 5°; hydrogen bond N5-H···O3 2.05 Å	0.00
2	C1-C2-O4-N5 -179°; C2-O4-N5-C6 117°; O4-N5-C6-S7 -159°; N5-C6-N8-C9 175°; C6-N8-C9-C10 -4°; hydrogen bond N5-H···O3 2.05 Å	0.00
3	C1-C2-O4-N5 -171°; C2-O4-N5-C6 80°; O4-N5-C6-S7 14°; N5-C6-N8-C9 2°; C6-N8-C9-C10 -30°	9.32
4	C1-C2-O4-N5 -2°; C2-O4-N5-C6 -121°; O4-N5-C6-S7 -161°; N5-C6-N8-C9 175°; C6-N8-C9-C10 -4°	11.80
5	C1-C2-O4-N5 -178°; C2-O4-N5-C6 -123°; O4-N5-C6-S7 149°; N5-C6-N8-C9 -16°; C6-N8-C9-C10 -63°; hydrogen bond N5-H···O3 2.03 Å	13.12